## Conformers, computed (isolated molecules, atoms numbered as in the SMILES, hydrogens last, machine-learned potential, ±0.1 kcal/mol)

### C#C[C@H]1C[C@@H]2C[C@@H](C)C[C@H]2[C@@H](OC(F)(F)F)[C@@H]1CO

conformer	shape	ΔE (kcal/mol)
1	C10-C11-O12-C13 -133°; C11-O12-C13-F14 -56°; C11-C17-C18-O19 173°; C17-C18-O19-H38 -64°; C2 on C3 axial; C6 on C5 equatorial; C9 on C10 equatorial; O12 on C11 axial; C18 on C17 axial	0.00
2	C10-C11-O12-C13 -135°; C11-O12-C13-F14 -57°; C11-C17-C18-O19 -68°; C17-C18-O19-H38 -178°; C2 on C3 axial; C6 on C5 equatorial; C9 on C10 equatorial; O12 on C11 axial; C18 on C17 axial	0.71
3	C10-C11-O12-C13 -135°; C11-O12-C13-F14 -57°; C11-C17-C18-O19 166°; C17-C18-O19-H38 80°; C2 on C3 axial; C6 on C5 equatorial; C9 on C10 equatorial; O12 on C11 axial; C18 on C17 axial	1.35
4	C10-C11-O12-C13 -110°; C11-O12-C13-F14 175°; C11-C17-C18-O19 -68°; C17-C18-O19-H38 -83°	1.41
5	C10-C11-O12-C13 -109°; C11-O12-C13-F14 55°; C11-C17-C18-O19 -69°; C17-C18-O19-H38 -82°	1.49

### C#C[C@H]1C[C@H]2C[C@](O)(Br)[C@@H]2[C@H]1C(=O)n1nnnc1N

conformer	shape	ΔE (kcal/mol)
1	C6-C7-O8-H27 165°; C10-C11-C12-O13 1°; C11-C12-N14-N15 -2°; N17-C18-N19-H30 -16°; hydrogen bond N19-H···O13 2.13 Å	0.00
2	C6-C7-O8-H27 150°; C10-C11-C12-O13 171°; C11-C12-N14-N15 -10°; N17-C18-N19-H30 -13°; hydrogen bond O8-H···N15 2.08 Å; hydrogen bond N19-H···O13 2.07 Å	0.70
3	C6-C7-O8-H27 -70°; C10-C11-C12-O13 8°; C11-C12-N14-N15 -3°; N17-C18-N19-H30 -16°; hydrogen bond N19-H···O13 2.12 Å	1.00

### C#C[C@H]1C[C@H]2C[C@@](O)(Br)[C@H]2[C@@H]1C(=O)n1nnnc1N

conformer	shape	ΔE (kcal/mol)
1	C6-C7-O8-H27 -164°; C10-C11-C12-O13 -119°; C11-C12-N14-N15 -1°; N17-C18-N19-H30 170°; hydrogen bond N19-H···O13 2.11 Å	0.00
2	C6-C7-O8-H27 -170°; C10-C11-C12-O13 -110°; C11-C12-N14-N15 4°; N17-C18-N19-H30 15°; hydrogen bond N19-H···O13 2.12 Å	2.60
3	C6-C7-O8-H27 -167°; C10-C11-C12-O13 -36°; C11-C12-N14-N15 -7°; N17-C18-N19-H30 -167°; hydrogen bond N19-H···O13 2.11 Å	2.77
4	C6-C7-O8-H27 70°; C10-C11-C12-O13 -39°; C11-C12-N14-N15 -8°; N17-C18-N19-H30 -166°; hydrogen bond N19-H···O13 2.11 Å	4.13

### C#C[C@H]1C[C@H]2C[C@@]2(C#CC2(C=O)CCCC2)C1

conformer	shape	ΔE (kcal/mol)
1	C9-C10-C11-O12 139°	0.00
2	C9-C10-C11-O12 138°	1.91
3	C9-C10-C11-O12 131°	2.01
4	C9-C10-C11-O12 -129°	2.06
5	C9-C10-C11-O12 -132°	2.08

### C#C[C@H]1C[C@@H]2C[C@]2(C#CC2(C=O)CCCC2)C1

conformer	shape	ΔE (kcal/mol)
1	C9-C10-C11-O12 -137°	0.00
2	C9-C10-C11-O12 139°	0.00
3	C9-C10-C11-O12 135°	0.04
4	C9-C10-C11-O12 -140°	0.12
5	C9-C10-C11-O12 0°	0.95

### C#C[C@H]1C[C@H]2C[C@H]3CNCC[C@]3(/C=N\O)[C@@]2(N)C[C@H](C=C)[C@@H]1C

conformer	shape	ΔE (kcal/mol)
1	C11-C12-C13-N14 -41°; C13-N14-O15-H40 179°; C12-C16-N17-H41 -168°; C18-C19-C20-C21 106°; C6 on C7 equatorial; C13 on C12 axial; C16 on C12 equatorial	0.00
2	C11-C12-C13-N14 -40°; C13-N14-O15-H40 179°; C12-C16-N17-H41 -51°; C18-C19-C20-C21 114°; C6 on C7 equatorial; C13 on C12 axial; C16 on C12 equatorial	0.97
3	C11-C12-C13-N14 -40°; C13-N14-O15-H40 179°; C12-C16-N17-H41 -168°; C18-C19-C20-C21 -124°; C6 on C7 equatorial; C13 on C12 axial; C16 on C12 equatorial	2.11
4	C11-C12-C13-N14 -39°; C13-N14-O15-H40 -173°; C12-C16-N17-H41 74°; C18-C19-C20-C21 -5°; C6 on C7 equatorial; C13 on C12 axial; C16 on C12 equatorial	3.08